# Electron affinities of radicals (calculated, isolated molecules, 298.15 K, ±0.5 kcal/mol)

| radical | anion | electron affinity (kcal/mol) |
| --- | --- | --- |
| N#Cc1cc(C([NH])=O)no1 | N#Cc1cc(C([NH-])=O)no1 | 87.0 |